Enthalpies of isomers, computed (isolated molecules, 298.15 K, from a machine-learned potential, ±0.9 kJ/mol):

C6H11NO4

isomer: relative enthalpy (kJ/mol)
COC(=O)[C@](N)(O)C[C@H]1CO1: 0
COC(=O)[C@](N)(O)C[C@@H]1CO1: 0

C11H14ClN

CN(C)C/C=C\c1cccc(Cl)c1: 6
CN(C)C/C=C/c1cccc(Cl)c1: 0

C7H9F3OS

C=C[C@H]1CC[C@H](OC(F)(F)F)S1: 5
C=C[C@H]1CC[C@@H](OC(F)(F)F)S1: 0

C3H7NO

C/N=C(\C)O: 0
C/N=C(/C)O: 4